Computed molecules in contact (isolated molecules, best geometry found, against the relaxed molecules far apart, ±0.004 eV)

pair,binding energy (eV),closest contact
Nc1ccn[nH]1 with c1cnc[nH]1,0.448,H···N 2.26 Å
O=CC(=O)CCl with CC(=O)O (acetic acid),0.403,O···H 1.99 Å

20
Nc1ccn[nH]1 and c1cnc[nH]1, binding energy 0.448 eV
N 1.6663 1.6382 -0.1060
C 1.6229 0.2520 -0.2234
C 2.3818 -0.7716 0.3111
C 1.8084 -1.9457 -0.2190
N 0.7751 -1.6883 -1.0119
N 0.7062 -0.3360 -1.0201
H 2.4179 1.9337 0.4962
H 0.7839 2.0065 0.2364
H 3.2110 -0.6799 0.9890
H 2.1039 -2.9674 -0.0515
H -0.0412 0.1232 -1.5110
C -2.5470 0.0438 -0.5258
C -2.1628 1.3430 -0.3375
N -1.3422 1.4468 0.7652
C -1.2400 0.2216 1.2311
N -1.9604 -0.6583 0.4965
H -3.1741 -0.4271 -1.2595
H -2.4351 2.2060 -0.9185
H -0.6456 -0.0827 2.0747
H -1.9289 -1.6578 0.5839

17
O=CC(=O)CCl and CC(=O)O, binding energy 0.403 eV
O 2.9721 -1.6655 0.7392
C 2.6472 -0.5451 0.4419
C 1.4758 0.1642 1.1085
O 1.3026 1.3384 0.8847
C 0.6427 -0.6951 2.0191
Cl -0.7289 0.1849 2.6885
H 3.1674 0.0613 -0.3148
H 0.2777 -1.5451 1.4486
H 1.2639 -1.0628 2.8332
C -2.2305 0.2124 -2.1845
C -1.1963 0.3451 -1.1102
O -0.4223 -0.5281 -0.7874
O -1.2160 1.5567 -0.5479
H -2.2929 -0.8209 -2.5043
H -3.1927 0.5616 -1.8187
H -1.9484 0.8423 -3.0266
H -0.5214 1.5958 0.1305